Enthalpies of isomers (computed, gas phase, 298.15 K):

C8H11N3O2 (±0.6 kcal/mol):

isomer,ΔH relative to the lowest isomer listed (kcal/mol)
COCNC(=O)Nc1ccncc1,2.9
COc1ccc(NC(=O)NN)cc1,19.2
CN(C)[C@H]1C(=O)NC(=O)[C@@H]1CC#N,0.0

C11H10ClNO4 (±0.3 kcal/mol):

isomer,ΔH relative to the lowest isomer listed (kcal/mol)
O=C(/C=C\[C@H](O)c1ccc([N+](=O)[O-])cc1)CCl,0.0
O=C(/C=C/[C@H](O)c1ccc([N+](=O)[O-])cc1)CCl,0.1

C3H4BrClO (±0.3 kcal/mol):

isomer,ΔH relative to the lowest isomer listed (kcal/mol)
O=C(CCl)CBr,0.0
O/C(=C\Cl)CBr,5.5

C8H13NO (±0.2 kcal/mol):

isomer,ΔH relative to the lowest isomer listed (kcal/mol)
CC(=O)N[C@H]1[C@H]2CCC[C@H]21,1.3
CC(=O)N[C@@H]1[C@H]2CCC[C@H]21,0.0

C8H9N (±0.19 kcal/mol):

isomer,ΔH relative to the lowest isomer listed (kcal/mol)
C#C[C@@H]1C=C[C@@H](N)C=C1,0.1
C#C[C@@H]1C=C[C@H](N)C=C1,0.0

C5H9BO3S (±0.2 kcal/mol):

isomer,ΔH relative to the lowest isomer listed (kcal/mol)
C=C[C@H](O/C=C\S)B(O)O,0.0
C=C[C@H](O/C=C/S)B(O)O,1.7

C14H22O2S (±0.3 kcal/mol):

isomer,ΔH relative to the lowest isomer listed (kcal/mol)
O=C(OC[C@H]1CC[C@@H]2CCC[C@@H]2C1)[C@H]1CCS1,1.0
O=C(OC[C@H]1CC[C@H]2CCC[C@H]2C1)[C@@H]1CCS1,0.3
O=C(OC[C@H]1CC[C@@H]2CCC[C@H]2C1)[C@@H]1CCS1,0.0
O=C(OC[C@H]1CC[C@H]2CCC[C@@H]2C1)[C@H]1CCS1,2.0

C11H19N5O2S3 (±0.3 kcal/mol):

isomer,ΔH relative to the lowest isomer listed (kcal/mol)
C=CCN(C)[C@]1(S(C)(=O)=O)CS[C@H](CNc2nnsn2)C1,0.0
C=CCN(C)[C@]1(S(C)(=O)=O)CS[C@@H](CNc2nnsn2)C1,0.0